Relaxed molecules: computed positions (bohr); atoms in no particular order

17
C9H6F2
H -4.001 -1.859 -0.916
C 1.385 1.394 0.188
H 3.348 1.100 0.672
C 2.704 -3.935 2.380
H -5.621 2.519 -1.537
C -2.025 4.177 -0.774
H 3.000 -4.035 4.380
H -0.735 -4.747 -0.077
C 0.493 3.838 -0.156
C -0.219 -0.683 -0.077
C 3.373 -4.016 0.049
C -2.741 -0.263 -0.704
C -3.669 2.170 -1.057
H 1.713 5.463 0.042
C 0.700 -3.324 0.303
F -2.896 6.538 -1.109
F 5.192 -4.333 -1.609

Bonds of each atom but hydrogen, with their lengths:
C2: H3 2.043, C9 2.624, C10 2.638
C4: H7 2.024, C11 2.426, C15 2.950
C6: C9 2.615, C13 2.610, F16 2.539
C9: C2 2.624, C6 2.615, H14 2.042
C10: C2 2.638, C12 2.632, C15 2.822
C11: C4 2.426, C15 2.773, F17 2.482
C12: H1 2.044, C10 2.632, C13 2.628
C13: H5 2.040, C6 2.610, C12 2.628
C15: C4 2.950, H8 2.056, C10 2.822, C11 2.773
F16: C6 2.539
F17: C11 2.482

Double bond: C4=C11
Aromatic bonds: C2:C9, C2:C10, C6:C9, C6:C13, C10:C12, C12:C13

SMILES: FC1=C[C@H]1c1ccc(F)cc1

Atoms in the order of the SMILES: F17, C11, C4, C15, C10, C12, C13, C6, F16, C9, C2

33
C13H15F3O2
O -1.706 5.463 -0.678
C -1.233 -3.183 -0.409
O -1.128 1.884 -3.163
C -2.070 1.251 1.114
C -0.098 -5.530 -0.154
H -4.900 4.536 -2.767
H -4.010 1.016 0.464
H -2.403 -2.784 -2.032
C -0.021 3.221 -5.210
H 2.022 3.375 -4.992
F 0.890 -10.425 2.210
H -0.455 2.138 -6.899
H -4.696 7.652 -1.532
H 3.102 1.449 -0.522
H -0.395 -6.977 -1.566
H -0.815 5.115 -5.378
C 2.061 3.180 -0.198
H 0.977 -0.390 4.898
C 1.430 -6.025 1.931
F 4.141 -9.081 0.184
H 5.219 5.204 1.083
H 2.999 -4.572 5.370
H 2.188 6.961 1.012
C 0.672 -1.831 3.481
C 1.819 -4.180 3.751
H -2.102 2.229 2.927
C -0.721 2.997 -0.773
C -4.338 5.667 -1.141
C 2.627 -8.580 2.155
F 4.025 -8.811 4.245
H -5.445 5.100 0.503
C 3.218 5.231 0.683
C -0.859 -1.301 1.406

Bonds of each atom but hydrogen, with their lengths:
O1: C27 2.657, C28 2.680
C2: C5 2.619, H8 2.040, C33 2.641
O3: C9 2.684, C27 2.668
C4: H7 2.059, H26 2.060, C27 2.903, C33 2.840
C5: C2 2.619, H15 2.043, C19 2.632
C9: O3 2.684, H10 2.060, H12 2.053, H16 2.061
F11: C29 2.535
C17: H14 2.046, C27 2.847, C32 2.514
C19: C5 2.632, C25 2.621, C29 2.830
F20: C29 2.535
C24: H18 2.044, C25 2.628, C33 2.633
C25: C19 2.621, H22 2.041, C24 2.628
C27: O1 2.657, O3 2.668, C4 2.903, C17 2.847
C28: O1 2.680, H6 2.059, H13 2.055, H31 2.061
C29: F11 2.535, C19 2.830, F20 2.535, F30 2.525
F30: C29 2.525
C32: C17 2.514, H21 2.041, H23 2.040
C33: C2 2.641, C4 2.840, C24 2.633

Double bond: C17=C32
Aromatic bonds: C2:C5, C2:C33, C5:C19, C19:C25, C24:C25, C24:C33

SMILES: C=CC(Cc1ccc(C(F)(F)F)cc1)(OC)OC

Atoms in the order of the SMILES: C32, C17, C27, C4, C33, C2, C5, C19, C29, F11, F30, F20, C25, C24, O3, C9, O1, C28

22
C7H12OSSi
H -7.600 5.656 -0.670
H 0.283 -3.574 -5.677
H -4.185 3.161 3.641
H 5.126 -2.819 4.090
C 1.013 -2.876 0.834
H -1.872 0.876 -1.161
C 1.081 -2.948 -3.906
C -2.385 1.076 0.816
C -3.724 3.064 1.643
H 1.504 -4.569 1.907
H 2.766 -1.794 -3.990
H 2.977 0.660 -0.128
H -1.623 -4.823 -1.701
H -3.912 8.071 0.272
O 5.622 -2.338 0.126
S -1.477 -1.445 2.750
H -3.799 4.993 -3.085
H 6.413 0.253 3.101
C 3.276 -1.164 0.761
C 0.044 -3.636 -1.717
Si -4.812 5.559 -0.547
C 5.278 -1.382 2.639

Bonds of each atom but hydrogen, with their lengths:
C5: H10 2.064, S16 3.452, C19 2.839, C20 2.833
C7: H2 2.041, H11 2.044, C20 2.518
C8: H6 2.052, C9 2.536, S16 3.305
C9: H3 2.053, C8 2.536, Si21 3.494
O15: C19 2.699, C22 2.711
S16: C5 3.452, C8 3.305
C19: C5 2.839, H12 2.051, O15 2.699, C22 2.754
C20: C5 2.833, C7 2.518, H13 2.046
Si21: H1 2.792, C9 3.494, H14 2.791, H17 2.791
C22: H4 2.048, O15 2.711, H18 2.043, C19 2.754

Double bonds: C7=C20, C8=C9

SMILES: C=C[C@H](S/C=C/[SiH3])[C@H]1CO1

Atoms in the order of the SMILES: C7, C20, C5, S16, C8, C9, Si21, C19, C22, O15

19
C8H9NO
N -0.969 4.856 1.090
H 3.548 -1.555 3.458
H -4.308 -2.622 1.230
O -1.330 -0.070 4.732
H 2.329 3.218 -3.604
H 4.607 -0.337 -0.823
H 1.335 -1.297 -4.081
C 0.715 -0.373 -2.341
C 2.085 -1.411 2.037
C 2.664 -0.741 -0.321
H -3.266 -1.410 -3.058
C -0.565 -1.903 2.911
H -1.320 1.559 3.910
C -1.833 -1.355 -1.595
C 0.507 2.481 -2.988
C -0.316 3.889 -0.757
H -0.619 -3.686 3.946
H -0.852 2.781 -4.505
C -2.409 -2.021 0.763

Bonds of each atom but hydrogen, with their lengths:
N1: C16 2.185
O4: C12 2.695, H13 1.825
C8: H7 2.065, C10 2.831, C14 2.831, C15 2.934
C9: H2 2.045, C10 2.519, C12 2.833
C10: H6 2.047, C8 2.831, C9 2.519
C12: O4 2.695, C9 2.833, H17 2.062, C19 2.833
C14: C8 2.831, H11 2.049, C19 2.517
C15: H5 2.060, C8 2.934, C16 2.764, H18 2.059
C16: N1 2.185, C15 2.764
C19: H3 2.046, C12 2.833, C14 2.517

Double bonds: C9=C10, C14=C19
Triple bond: N1#C16

SMILES: N#CC[C@@H]1C=C[C@H](O)C=C1

Atoms in the order of the SMILES: N1, C16, C15, C8, C14, C19, C12, O4, C9, C10

14
C2H9NOSi
N 0.315 0.586 -4.496
O -0.144 -1.472 -0.426
C 0.299 0.632 1.171
H -0.339 -2.265 5.460
H -0.414 2.386 0.328
H -4.094 -0.287 3.807
H -1.555 0.424 -4.842
H 0.669 2.349 -3.864
Si -1.362 0.026 4.251
H 0.901 -3.164 -3.631
H 3.172 -1.009 -2.401
H -0.946 2.220 5.927
C 1.163 -1.317 -2.773
H 2.335 0.893 1.487

Bonds of each atom but hydrogen, with their lengths:
N1: H7 1.909, H8 1.906, C13 2.704
O2: C3 2.678, C13 2.691
C3: O2 2.678, H5 2.073, Si9 3.551, H14 2.077
Si9: C3 3.551, H4 2.785, H6 2.785, H12 2.792
C13: N1 2.704, O2 2.691, H10 2.053, H11 2.066

SMILES: NCOC[SiH3]

Atoms in the order of the SMILES: N1, C13, O2, C3, Si9

21
C9H9NO2
H 6.640 -1.399 -6.015
C -0.092 -2.014 -0.465
N -2.201 1.033 2.180
C 1.668 -2.794 -2.159
C -0.313 0.672 0.421
H 3.755 0.655 -2.999
H 1.619 -4.785 -2.644
O 1.043 2.356 -0.342
C 5.179 -2.455 -5.060
C -1.829 -3.828 0.527
H -4.648 -6.616 2.170
H -2.419 7.145 3.961
C -3.335 -5.299 1.413
H 5.029 -4.451 -5.477
C 3.609 -1.333 -3.414
H -3.232 -0.490 2.694
H 0.426 5.464 3.248
H -1.708 6.099 0.825
O -4.678 3.119 4.896
C -1.574 5.662 2.827
C -2.947 3.257 3.408

Bonds of each atom but hydrogen, with their lengths:
C2: C4 2.564, C5 2.837, C10 2.700
N3: C5 2.606, H16 1.910, C21 2.648
C4: C2 2.564, H7 2.050, C15 2.734
C5: C2 2.837, N3 2.606, O8 2.293
O8: C5 2.293
C9: H1 2.040, H14 2.045, C15 2.536
C10: C2 2.700, C13 2.284
C13: C10 2.284, H11 2.008
C15: C4 2.734, H6 2.036, C9 2.536
O19: C21 2.287
C20: H12 2.049, H17 2.053, H18 2.054, C21 2.830
C21: N3 2.648, O19 2.287, C20 2.830

Double bonds: C2=C4, C5=O8, C9=C15, O19=C21
Triple bond: C10#C13

SMILES: C#C/C(=C/C=C)C(=O)NC(C)=O

Atoms in the order of the SMILES: C13, C10, C2, C4, C15, C9, C5, O8, N3, C21, C20, O19

26
C9H14O3
C -2.344 -3.550 1.187
H 2.503 -3.950 -2.619
H 3.880 3.069 -1.862
H 3.654 -0.648 3.827
H -0.308 -5.795 -2.517
H 4.537 5.675 0.183
H 0.533 0.418 4.370
C 0.756 4.260 0.339
C 3.151 4.827 -1.072
H 1.188 -2.893 4.251
C -2.693 0.968 0.101
C 1.672 -1.047 3.477
H -4.402 -6.756 3.150
C -3.440 -5.252 2.232
O 0.538 4.662 2.585
C 0.573 -4.110 -3.309
H -3.003 1.389 2.092
H -4.521 0.566 -0.754
H 2.756 6.096 -2.648
C -1.087 -1.419 -0.127
C -1.434 3.212 -1.187
H -2.804 4.746 -1.358
H 0.572 -4.232 -5.356
O -0.849 -1.914 -2.704
H -0.824 2.702 -3.083
O 1.389 -1.027 0.803

Bonds of each atom but hydrogen, with their lengths:
C1: C14 2.278, C20 2.801
C8: C9 2.837, O15 2.292, C21 2.868
C9: H3 2.061, H6 2.053, C8 2.837, H19 2.062
C11: H17 2.058, H18 2.058, C20 2.886, C21 2.877
C12: H4 2.052, H7 2.059, H10 2.059, O26 2.689
C14: C1 2.278, H13 2.008
O15: C8 2.292
C16: H2 2.056, H5 2.060, H23 2.051, O24 2.685
C20: C1 2.801, C11 2.886, O24 2.635, O26 2.674
C21: C8 2.868, C11 2.877, H22 2.064, H25 2.056
O24: C16 2.685, C20 2.635
O26: C12 2.689, C20 2.674

Double bond: C8=O15
Triple bond: C1#C14

SMILES: C#CC(CCC(C)=O)(OC)OC

Atoms in the order of the SMILES: C14, C1, C20, C11, C21, C8, C9, O15, O26, C12, O24, C16

22
C7H10O4S
S 5.253 -2.926 0.600
H -1.433 1.476 -1.536
H 6.351 -0.721 -3.184
H -8.164 3.251 -1.931
O 0.062 4.690 1.666
C 0.265 -2.413 0.918
H 7.918 -3.692 -2.885
H -5.031 3.444 -3.465
H 2.573 0.787 -0.126
H -0.933 3.395 5.680
C -6.165 2.842 -1.874
C -1.166 2.859 2.208
C -2.370 1.103 0.262
H -6.259 1.043 1.686
O -2.108 -1.473 0.947
O -1.723 2.172 4.579
H 4.661 -3.600 -3.794
C 6.131 -2.701 -2.674
O 4.565 -5.600 1.061
C -5.139 1.648 0.085
C 2.399 -1.195 0.342
H 0.314 -4.390 1.433

Bonds of each atom but hydrogen, with their lengths:
S1: C18 3.397, O19 2.799, C21 3.348
O5: C12 2.270
C6: O15 2.553, C21 2.524, H22 2.044
C11: H4 2.041, H8 2.044, C20 2.513
C12: O5 2.270, C13 2.884, O16 2.531
C13: H2 2.062, C12 2.884, O15 2.678, C20 2.828
O15: C6 2.553, C13 2.678
O16: H10 1.825, C12 2.531
C18: S1 3.397, H3 2.056, H7 2.054, H17 2.055
O19: S1 2.799
C20: C11 2.513, C13 2.828, H14 2.045
C21: S1 3.348, C6 2.524, H9 2.044

Double bonds: S1=O19, O5=C12, C6=C21, C11=C20

SMILES: C=C[C@H](O/C=C/[S@](C)=O)C(=O)O

Atoms in the order of the SMILES: C11, C20, C13, O15, C6, C21, S1, C18, O19, C12, O5, O16